**Isomers, calculated (isolated molecules, 298.15 K)**

C13H15NO4 (±0.03 eV)

| isomer | ΔH relative to the lowest isomer listed (eV) |
| --- | --- |
| CC(=O)O[C@@H](Cc1ccc([N+](=O)[O-])cc1)C1CC1 | 0.000 |
| C=CO[C@@H](/C=C/c1ccc([N+](=O)[O-])cc1)CCO | 1.227 |

C9H19N3 (±0.01 eV)

| isomer | ΔH relative to the lowest isomer listed (eV) |
| --- | --- |
| NN[C@@H]1CCCC[C@@H]2NCC[C@H]21 | 0.000 |
| NN[C@@H]1CCCC[C@@H]2NCC[C@@H]21 | 0.079 |
| NN[C@@H]1CCCC[C@H]2NCC[C@@H]12 | 0.085 |
| NN[C@@H]1CCCC[C@H]2NCC[C@H]12 | 0.155 |

C6H5F3O2 (±0.02 eV)

| isomer | ΔH relative to the lowest isomer listed (eV) |
| --- | --- |
| O=C(O)/C=C/C=C/C(F)(F)F | 0.000 |
| C=C/C=C/C(=O)OC(F)(F)F | 0.341 |
| O=C(O)CC#CCC(F)(F)F | 0.698 |
| C=CC(=O)CC(=O)C(F)(F)F | 0.819 |
| O=C/C=C/[C@@H](C=O)C(F)(F)F | 0.865 |
| O=C/C=C/C=C\OC(F)(F)F | 0.973 |
| C=C(C)C(=O)C(=O)C(F)(F)F | 0.974 |
| O=CC(C=O)/C=C/C(F)(F)F | 1.027 |
| C=C/C=C(/C=O)OC(F)(F)F | 1.106 |
| C#CCC(=O)OCC(F)(F)F | 1.321 |
| C#CCOC(=O)CC(F)(F)F | 1.344 |
| C#CCC(=O)COC(F)(F)F | 1.758 |

C9H16N2S2 (±0.02 eV)

| isomer | ΔH relative to the lowest isomer listed (eV) |
| --- | --- |
| C1N[C@@H]2CN[C@@H]3CCS[C@@H]3[C@@H]2CS1 | 0.000 |
| C1C[C@@H]2CN[C@H]3SCSC[C@@]23CN1 | 0.267 |
| CC(C)CSC(C)(C)c1csnn1 | 0.540 |

C3H6BrNO (±0.013 eV)

| isomer | ΔH relative to the lowest isomer listed (eV) |
| --- | --- |
| CC(=O)NCBr | 0.000 |
| CNC(=O)CBr | 0.118 |
| CN(C=O)CBr | 0.420 |
| NCC(=O)CBr | 0.744 |
| N=C(Br)CCO | 0.755 |
| CC(=N)OCBr | 0.820 |
| N/C=C(\O)CBr | 0.887 |
| Br[C@@H]1NCCO1 | 0.890 |
| OC/C=N/CBr | 1.292 |
| CO[C@@H]1N[C@H]1Br | 2.178 |
| OC[C@@H]1C[N@@]1Br | 2.586 |
| BrN1CCCO1 | 2.959 |

C10H13NO (±0.01 eV)

| isomer | ΔH relative to the lowest isomer listed (eV) |
| --- | --- |
| CO[C@@H]1C[N@@]1Cc1ccccc1 | 0.000 |
| CO[C@@H]1C[N@]1Cc1ccccc1 | 0.090 |

C6H7NO2 (±0.008 eV)

| isomer | ΔH relative to the lowest isomer listed (eV) |
| --- | --- |
| COC(=O)C/C=C\C#N | 0.000 |
| COC(=O)C/C=C/C#N | 0.039 |

C11H19OP (±0.02 eV)

| isomer | ΔH relative to the lowest isomer listed (eV) |
| --- | --- |
| C=C[C@@H](C[C@H](C=C)P(C)C)C(C)=O | 0.000 |
| C=C[C@@H](OC/C=C/P(C)C)C(=C)C | 0.983 |